# Calculated conformers of COC(=O)[C@H]1[C@@H]2CCC[C@H](/C=N/O)C[C@H]2C[C@@H]1C(N)=O (gas phase, atoms numbered as in the SMILES, hydrogens last, ±0.004 eV)

conformer: shape | energy above the lowest (eV)
- 1: C1-O2-C3-O4 0°; O2-C3-C5-C6 9°; C9-C10-C11-N12 110°; C11-N12-O13-H34 -180°; C16-C17-C18-N19 172°; hydrogen bond N19-H···O4 2.11 Å | 0.000
- 2: C1-O2-C3-O4 0°; O2-C3-C5-C6 68°; C9-C10-C11-N12 -123°; C11-N12-O13-H34 -178°; C16-C17-C18-N19 162°; hydrogen bond N19-H···O4 2.27 Å | 0.028
- 3: C1-O2-C3-O4 1°; O2-C3-C5-C6 69°; C9-C10-C11-N12 -133°; C11-N12-O13-H34 -179°; C16-C17-C18-N19 79° | 0.072
- 4: C1-O2-C3-O4 0°; O2-C3-C5-C6 178°; C9-C10-C11-N12 -136°; C11-N12-O13-H34 -180°; C16-C17-C18-N19 175° | 0.078
- 5: C1-O2-C3-O4 -1°; O2-C3-C5-C6 176°; C9-C10-C11-N12 -4°; C11-N12-O13-H34 180°; C16-C17-C18-N19 173° | 0.082